Computed enthalpies of isomers of C5H9BO4 (isolated molecules, 298.15 K, machine-learned potential, ±0.009 eV)

| isomer | relative enthalpy (eV) |
| --- | --- |
| COC(=O)[C@@H]1C[C@@H]1B(O)O | 0.000 |
| COC(=O)[C@@H]1C[C@H]1B(O)O | 0.085 |